# Heats of reaction (computed, isolated molecules, 298.15 K, ±3 kJ/mol)

reaction: heat of reaction (kJ/mol)
- O=C1CCC(S)C(Cl)C1 + hydrogen chloride, Cl → O=C1CCC(S)CC1 + chlorine, ClCl: 126
- COC1(O)CCC(S)CC1 → O=C1CCC(S)CC1 + methanol, CO: 42
- OC1CCC(S)CC1 → O=C1CCC(S)CC1 + hydrogen, [H][H]: 65
- ON=C1CCC(S)CC1 + water, O → O=C1CCC(S)CC1 + hydroxylamine, NO: 48
- CN(C)c1oc(O)cc1[N+](=O)[O-] + water, O → CN(C)c1ccc(O)o1 + nitric acid, O[N+](=O)[O-]: 116
- CN(C)c1cc(Cl)c(O)o1 + hydrogen chloride, Cl → CN(C)c1ccc(O)o1 + chlorine, ClCl: 111
- CN(C)c1cc([N+](=O)[O-])c(O)o1 + water, O → CN(C)c1ccc(O)o1 + nitric acid, O[N+](=O)[O-]: 152